## Conformers of C[C@]1(S(C)(=O)=O)CSCO[C@H]1C(=O)[C@H](S)c1cn[nH]n1 (computed, isolated molecules, atoms numbered as in the SMILES, hydrogens last, from a machine-learned potential, ±0.004 eV)

| conformer | shape | ΔE (eV) |
| --- | --- | --- |
| 1 | C1-C2-S3-C4 -172°; O10-C11-C12-O13 -166°; C11-C12-C14-S15 -77°; C12-C14-S15-H33 -87°; C12-C14-C16-C17 -82°; C1 on C2 equatorial; S3 on C2 axial; C12 on C11 equatorial | 0.000 |
| 2 | C1-C2-S3-C4 23°; O10-C11-C12-O13 180°; C11-C12-C14-S15 -80°; C12-C14-S15-H33 -71°; C12-C14-C16-C17 39°; C1 on C2 equatorial; S3 on C2 axial; C12 on C11 equatorial | 0.125 |
| 3 | C1-C2-S3-C4 -58°; O10-C11-C12-O13 54°; C11-C12-C14-S15 -164°; C12-C14-S15-H33 51°; C12-C14-C16-C17 73°; C1 on C2 axial; S3 on C2 equatorial; C12 on C11 axial | 0.127 |
| 4 | C1-C2-S3-C4 165°; O10-C11-C12-O13 31°; C11-C12-C14-S15 -155°; C12-C14-S15-H33 -21°; C12-C14-C16-C17 90°; C1 on C2 equatorial; S3 on C2 axial; C12 on C11 equatorial | 0.135 |
| 5 | C1-C2-S3-C4 -40°; O10-C11-C12-O13 -170°; C11-C12-C14-S15 -76°; C12-C14-S15-H33 -85°; C12-C14-C16-C17 -82°; C1 on C2 equatorial; S3 on C2 axial; C12 on C11 equatorial | 0.180 |